## Isomers (computed, isolated molecules, 298.15 K)

### C12H14O3 (±0.011 eV)

| isomer | ΔH relative to the lowest isomer listed (eV) |
| --- | --- |
| COCc1cccc(/C=C/C(=O)OC)c1 | 0.000 |
| COCc1cccc(/C=C\C(=O)OC)c1 | 0.203 |

### C6H7BrN4O (±0.02 eV)

| isomer | ΔH relative to the lowest isomer listed (eV) |
| --- | --- |
| N#Cn1nnc(CCCO)c1Br | 1.993 |
| NC(=O)N(N)c1ccncc1Br | 0.000 |

### C6H9NO2 (±0.008 eV)

| isomer | ΔH relative to the lowest isomer listed (eV) |
| --- | --- |
| CC(=O)/C(C)=C\C(N)=O | 0.033 |
| CC(=O)/C(C)=C/C(N)=O | 0.000 |